Calculated geometry and vibrations (isolated molecules, Å, at the energy minimum):

**NC(=O)[C@@H]1CC[C@@H]2C[C@H](F)S[C@H]2C1, C9H14FNOS**

Harmonic vibrations (cm^-1): 27, 41, 87, 107, 205, 218, 230, 281, 327, 343, 364, 377, 415, 434, 469, 513, 538, 554, 567, 657, 714, 720, 768, 815, 847, 892, 907, 943, 957, 989, 997, 1046, 1067, 1087, 1102, 1114, 1128, 1142, 1169, 1190, 1223, 1234, 1268, 1281, 1299, 1304, 1316, 1338, 1353, 1370, 1377, 1387, 1396, 1398, 1420, 1479, 1490, 1497, 1503, 1628, 1760, 3002, 3023, 3028, 3035, 3045, 3046, 3054, 3090, 3096, 3100, 3108, 3117, 3608, 3746
Zero-point energy: 142.6 kcal/mol
Entropy at 298.15 K (vibrations below 60 cm^-1 counted as 60): 458.0 J/(mol K)
Rotational constants (GHz): 1.263, 0.445, 0.407

27
C9H14FNOS
N 2.433 -1.709 1.606
C 1.721 -1.731 0.445
O 2.273 -1.753 -0.638
C 0.204 -1.718 0.614
C -0.500 -1.778 -0.745
C -0.421 -0.467 -1.530
C -0.908 0.686 -0.668
C -0.816 2.075 -1.275
C -0.943 3.110 -0.152
F -0.000 4.112 -0.345
S -0.680 2.264 1.428
C -0.092 0.754 0.615
C -0.270 -0.506 1.439
H 3.429 -1.818 1.542
H 1.991 -1.842 2.495
H -0.045 -2.624 1.175
H -0.073 -2.588 -1.333
H -1.551 -2.021 -0.564
H -1.024 -0.547 -2.436
H 0.611 -0.288 -1.837
H -1.947 0.497 -0.372
H -1.562 2.248 -2.049
H 0.171 2.217 -1.720
H -1.908 3.610 -0.120
H 0.966 0.882 0.364
H 0.269 -0.436 2.384
H -1.329 -0.627 1.678

**NC(=O)[C@@H]1CC[C@H]2C[C@@H](F)S[C@@H]2C1, C9H14FNOS**

Harmonic vibrations (cm^-1): 22, 38, 84, 114, 130, 164, 216, 259, 278, 325, 334, 373, 408, 432, 479, 507, 542, 569, 591, 643, 721, 763, 784, 810, 859, 885, 923, 938, 983, 992, 1016, 1042, 1068, 1078, 1100, 1119, 1132, 1146, 1159, 1199, 1207, 1260, 1273, 1276, 1300, 1302, 1324, 1336, 1354, 1362, 1370, 1379, 1395, 1402, 1433, 1488, 1494, 1497, 1506, 1626, 1764, 3010, 3015, 3017, 3027, 3043, 3044, 3052, 3076, 3092, 3097, 3102, 3118, 3610, 3756
Zero-point energy: 142.4 kcal/mol
Entropy at 298.15 K (vibrations below 60 cm^-1 counted as 60): 466.9 J/(mol K)
Rotational constants (GHz): 1.669, 0.358, 0.323

27
C9H14FNOS
N -2.755 2.774 0.842
C -2.261 1.953 -0.121
O -2.815 1.804 -1.193
C -0.981 1.218 0.230
C 0.080 1.497 -0.840
C 1.353 0.681 -0.619
C 1.007 -0.797 -0.535
C 2.156 -1.751 -0.255
C 1.580 -3.086 0.231
F 2.307 -3.517 1.336
S -0.160 -2.833 0.652
C 0.008 -1.029 0.589
C -1.288 -0.284 0.338
H -2.297 2.891 1.723
H -3.614 3.260 0.661
H -0.609 1.567 1.199
H -0.355 1.251 -1.810
H 0.311 2.564 -0.854
H 2.059 0.866 -1.430
H 1.845 0.990 0.309
H 0.513 -1.095 -1.466
H 2.768 -1.363 0.562
H 2.803 -1.896 -1.119
H 1.647 -3.887 -0.501
H 0.445 -0.691 1.534
H -1.737 -0.621 -0.598
H -2.010 -0.464 1.137

**NC(=O)[C@@H]1CC[C@@H]2C[C@@H]2C1, C8H13NO**

Harmonic vibrations (cm^-1): 28, 84, 167, 182, 191, 281, 297, 340, 400, 478, 506, 584, 602, 650, 739, 777, 792, 825, 856, 893, 922, 959, 982, 996, 1033, 1055, 1090, 1100, 1110, 1134, 1138, 1154, 1206, 1234, 1244, 1280, 1301, 1327, 1363, 1374, 1378, 1398, 1425, 1436, 1496, 1499, 1500, 1516, 1625, 1762, 3014, 3021, 3045, 3046, 3065, 3090, 3094, 3136, 3157, 3169, 3227, 3609, 3753
Zero-point energy: 127.4 kcal/mol
Entropy at 298.15 K (vibrations below 60 cm^-1 counted as 60): 400.7 J/(mol K)
Rotational constants (GHz): 2.826, 0.863, 0.791

23
C8H13NO
N 3.245 0.795 0.230
C 1.957 1.226 0.145
O 1.678 2.407 0.053
C 0.901 0.141 0.133
C 0.221 0.101 -1.236
C -0.706 -1.106 -1.327
C -1.665 -1.205 -0.165
C -2.507 -0.031 0.236
C -1.366 -0.466 1.119
C -0.130 0.410 1.231
H 3.466 -0.166 0.395
H 3.974 1.484 0.277
H 1.371 -0.832 0.309
H 0.969 0.048 -2.029
H -0.323 1.036 -1.379
H -0.090 -2.010 -1.347
H -1.259 -1.082 -2.267
H -2.133 -2.173 -0.050
H -3.517 -0.217 0.569
H -2.370 0.895 -0.305
H -1.651 -0.976 2.029
H 0.335 0.256 2.205
H -0.401 1.466 1.175

**NC(=O)[C@@H]1CC[C@H]2C[C@H]2C1, C8H13NO**

Harmonic vibrations (cm^-1): 24, 100, 106, 160, 178, 261, 321, 343, 385, 469, 514, 585, 603, 655, 739, 782, 806, 812, 849, 882, 928, 945, 990, 1006, 1048, 1054, 1078, 1086, 1110, 1127, 1147, 1164, 1202, 1240, 1247, 1279, 1302, 1328, 1366, 1370, 1376, 1398, 1425, 1438, 1489, 1499, 1505, 1511, 1625, 1763, 3019, 3026, 3033, 3040, 3079, 3084, 3093, 3131, 3159, 3171, 3223, 3610, 3756
Zero-point energy: 127.3 kcal/mol
Entropy at 298.15 K (vibrations below 60 cm^-1 counted as 60): 404.7 J/(mol K)
Rotational constants (GHz): 2.736, 0.862, 0.804

23
C8H13NO
N -0.191 -3.088 -1.014
C -0.381 -2.286 0.068
O -0.748 -2.727 1.140
C -0.089 -0.814 -0.146
C 1.113 -0.406 0.707
C 1.540 1.027 0.404
C 0.379 2.007 0.395
C -0.420 2.200 -0.868
C -1.038 1.495 0.303
C -1.309 0.010 0.265
H -0.330 -4.076 -0.908
H 0.138 -2.726 -1.887
H 0.146 -0.642 -1.201
H 1.950 -1.086 0.537
H 0.823 -0.505 1.755
H 2.050 1.052 -0.563
H 2.273 1.345 1.146
H 0.517 2.894 0.997
H -0.128 1.602 -1.721
H -0.772 3.191 -1.112
H -1.778 2.065 0.848
H -2.147 -0.200 -0.404
H -1.598 -0.332 1.260

**NC(=O)[C@@H]1CC[C@@H]2CC[C@@H]([C@@H](O)C3CCCCCCC3)[C@@]21S, C18H31NO2S**

Harmonic vibrations (cm^-1): 24, 37, 46, 63, 89, 108, 144, 159, 176, 193, 213, 215, 223, 228, 240, 247, 267, 290, 309, 314, 324, 346, 367, 382, 422, 434, 457, 459, 471, 492, 504, 519, 536, 578, 600, 605, 655, 677, 698, 709, 748, 772, 786, 794, 821, 825, 835, 853, 858, 889, 897, 917, 934, 943, 948, 974, 975, 985, 998, 1000, 1006, 1036, 1050, 1054, 1075, 1084, 1097, 1107, 1112, 1116, 1129, 1138, 1145, 1156, 1161, 1166, 1170, 1204, 1211, 1214, 1234, 1237, 1266, 1275, 1284, 1288, 1299, 1310, 1314, 1323, 1333, 1338, 1342, 1345, 1351, 1358, 1359, 1362, 1369, 1370, 1379, 1389, 1392, 1394, 1400, 1405, 1415, 1424, 1477, 1483, 1488, 1491, 1492, 1495, 1498, 1500, 1506, 1512, 1515, 1524, 1626, 1723, 2670, 3004, 3007, 3009, 3020, 3025, 3026, 3030, 3035, 3036, 3037, 3042, 3044, 3044, 3046, 3052, 3055, 3056, 3066, 3069, 3086, 3089, 3093, 3097, 3098, 3099, 3105, 3107, 3600, 3608, 3746
Zero-point energy: 298.8 kcal/mol
Entropy at 298.15 K (vibrations below 60 cm^-1 counted as 60): 621.3 J/(mol K)
Rotational constants (GHz): 0.493, 0.159, 0.150

53
C18H31NO2S
N -0.170 -3.643 -1.413
C -0.881 -2.495 -1.348
O -1.407 -2.152 -0.296
C -1.001 -1.641 -2.603
C -0.604 -2.328 -3.915
C 0.908 -2.123 -4.027
C 1.124 -0.695 -3.517
C 2.376 -0.418 -2.680
C 1.907 0.596 -1.641
C 0.536 0.051 -1.233
C -0.299 1.000 -0.373
O -1.663 0.601 -0.316
C 0.286 1.234 1.032
C -0.356 2.487 1.664
C -1.681 2.292 2.421
C -1.562 2.246 3.944
C -0.833 1.057 4.572
C 0.667 0.968 4.256
C 1.031 -0.042 3.165
C 0.189 -0.025 1.892
C -0.095 -0.367 -2.584
S -0.970 1.004 -3.417
H -0.170 -4.231 -0.599
H 0.162 -4.012 -2.283
H -2.045 -1.336 -2.610
H -1.096 -1.793 -4.728
H -0.927 -3.368 -3.978
H 1.456 -2.822 -3.391
H 1.271 -2.263 -5.044
H 1.105 -0.010 -4.367
H 3.213 -0.068 -3.282
H 2.693 -1.334 -2.173
H 2.593 0.688 -0.800
H 1.788 1.583 -2.094
H 0.719 -0.870 -0.673
H -0.306 1.966 -0.886
H -1.693 -0.359 -0.168
H 1.348 1.463 0.885
H 0.362 2.964 2.333
H -0.516 3.203 0.855
H -2.197 1.407 2.049
H -2.335 3.132 2.180
H -2.572 2.279 4.361
H -1.065 3.162 4.280
H -1.328 0.125 4.281
H -0.960 1.136 5.653
H 1.208 0.677 5.158
H 1.040 1.960 3.997
H 0.941 -1.043 3.597
H 2.085 0.083 2.901
H -0.857 -0.211 2.141
H 0.494 -0.888 1.297
H -1.912 1.172 -2.477

**NC(=O)[C@@H]1CC[C@@H]2CC[C@H]([C@@H](O)C3CCCCCCC3)[C@]21S, C18H31NO2S**

Harmonic vibrations (cm^-1): 23, 34, 43, 53, 83, 102, 122, 149, 159, 170, 191, 201, 211, 226, 231, 240, 256, 262, 287, 299, 321, 328, 342, 357, 366, 376, 420, 430, 489, 495, 497, 513, 522, 556, 596, 611, 637, 656, 660, 707, 735, 739, 771, 787, 801, 826, 831, 838, 854, 883, 899, 932, 938, 954, 965, 976, 984, 986, 988, 1009, 1018, 1029, 1035, 1047, 1068, 1100, 1106, 1107, 1111, 1118, 1123, 1134, 1147, 1150, 1160, 1171, 1191, 1204, 1228, 1235, 1243, 1249, 1257, 1266, 1273, 1287, 1290, 1297, 1302, 1308, 1314, 1316, 1323, 1327, 1338, 1343, 1350, 1363, 1370, 1386, 1391, 1396, 1402, 1405, 1409, 1411, 1417, 1420, 1451, 1483, 1488, 1490, 1492, 1495, 1498, 1501, 1508, 1512, 1519, 1532, 1629, 1747, 2684, 2976, 2997, 3001, 3006, 3010, 3012, 3016, 3021, 3031, 3039, 3043, 3048, 3049, 3049, 3054, 3062, 3067, 3069, 3070, 3074, 3078, 3093, 3099, 3104, 3119, 3120, 3128, 3605, 3744, 3767
Zero-point energy: 298.0 kcal/mol
Entropy at 298.15 K (vibrations below 60 cm^-1 counted as 60): 636.4 J/(mol K)
Rotational constants (GHz): 0.453, 0.154, 0.139

53
C18H31NO2S
N -3.335 0.332 3.564
C -2.461 -0.225 2.685
O -1.376 -0.647 3.050
C -2.923 -0.210 1.242
C -4.408 -0.657 1.047
C -4.497 -1.294 -0.367
C -3.136 -0.973 -0.959
C -2.420 -1.695 -2.082
C -0.958 -1.213 -1.889
C -0.850 -0.592 -0.458
C 0.459 -0.878 0.310
O 1.023 -2.146 -0.003
C 1.541 0.174 0.065
C 2.070 0.147 -1.382
C 2.114 1.515 -2.064
C 2.750 2.648 -1.265
C 4.227 2.492 -0.913
C 4.613 1.346 0.032
C 3.680 1.135 1.235
C 2.652 0.007 1.107
C -2.157 -1.049 0.215
S -2.059 -2.806 0.772
H -4.276 0.550 3.298
H -3.099 0.302 4.539
H -2.826 0.834 0.919
H -4.679 -1.385 1.810
H -5.083 0.193 1.145
H -5.316 -0.880 -0.952
H -4.649 -2.370 -0.290
H -3.144 0.093 -1.225
H -2.810 -1.446 -3.067
H -2.497 -2.777 -1.958
H -0.253 -2.034 -1.995
H -0.699 -0.465 -2.637
H -0.934 0.497 -0.542
H 0.211 -0.845 1.374
H 0.352 -2.808 0.196
H 1.052 1.138 0.250
H 3.057 -0.312 -1.391
H 1.451 -0.512 -1.987
H 2.633 1.417 -3.022
H 1.088 1.812 -2.303
H 2.179 2.810 -0.348
H 2.642 3.569 -1.842
H 4.546 3.429 -0.449
H 4.807 2.400 -1.836
H 5.617 1.566 0.400
H 4.705 0.410 -0.519
H 4.293 0.897 2.106
H 3.172 2.073 1.480
H 3.175 -0.929 0.896
H 2.178 -0.120 2.084
H -1.441 -2.519 1.926